Electron affinities of radicals (calculated, gas phase, 298.15 K, machine-learned potential, ±2 kJ/mol):

radical: anion | electron affinity (kJ/mol)
C=C(C)CC([NH])(C#N)N(C)C: C=C(C)CC([NH-])(C#N)N(C)C | 197.2